Electron affinities of radicals (calculated, isolated molecules, 298.15 K, from a machine-learned potential, ±2 kJ/mol)

| radical | anion | electron affinity (kJ/mol) |
| --- | --- | --- |
| COC(=O)[CH]C(C)CN | COC(=O)[CH-]C(C)CN | 169.0 |
| COC(=O)CC(C)C[NH] | COC(=O)CC(C)C[NH-] | 99.0 |
| C=CCC(C)[NH] | C=CCC(C)[NH-] | 96.4 |